## Geometry (calculated, gas phase, Å, at the energy minimum)

### CC(C)(C)c1cscc1S, C8H12S2

Rotational constants (GHz): 1.231, 0.906, 0.590

22
CC(C)(C)c1cscc1S
H 1.7424 -0.8494 -1.8171
H -0.2987 -0.0444 -2.5813
C 1.8037 -0.4595 -0.8162
H -1.0641 -2.0555 0.4685
H -1.8703 -0.7089 -2.1390
C -1.4787 -1.0476 0.4951
H -2.3429 1.2361 -0.7535
H 3.2460 0.6176 2.1804
H -1.4612 -0.7036 1.5274
C 2.6306 0.3338 1.3434
C 0.7645 -0.0638 -0.0155
H -1.2792 1.7373 0.5597
S 0.2525 0.9994 2.5700
H -0.7599 1.9384 -1.1127
H 1.2652 1.2504 3.4056
H -0.4197 -1.6880 -1.9298
S 3.3346 -0.2847 -0.0830
C -1.3022 1.2844 -0.4295
C -0.8173 -0.6754 -1.8593
C 1.2675 0.4010 1.2536
C -0.6926 -0.1219 -0.4404
H -2.5200 -1.0958 0.1734

### CC(=O)[C@@H]1CCC[C@@H]2CC[C@H](OC(F)(F)F)C[C@H]2CC1, C15H23F3O2

Rotational constants (GHz): 0.668, 0.147, 0.139

43
CC(=O)[C@@H]1CCC[C@@H]2CC[C@H](OC(F)(F)F)C[C@H]2CC1
C 0.9170 -3.3204 -0.5031
H -0.6472 2.5240 -1.4741
O -2.5194 4.3394 0.1814
C -2.3699 1.6790 -0.4746
F 0.4905 -3.5628 3.8080
C 0.0031 2.0568 0.5069
F 1.4781 -4.8456 2.3823
C 1.0546 1.0687 -0.0309
H -2.9372 1.9195 0.4250
H 0.5291 4.5839 -0.9459
H 1.9683 1.2435 0.5421
H 0.0672 -0.5559 0.9448
C -0.3181 4.9910 -0.3981
C -1.1724 -0.2592 -1.6560
H 0.0285 5.3387 0.5745
C -0.3159 -2.4968 -0.8554
H -2.9879 2.0105 -1.3121
H -3.1326 -0.2984 -0.7225
H 2.6939 -1.1539 -0.4467
H -1.6775 -0.8750 -2.4027
H -1.8225 -0.2005 0.4088
H -0.4707 1.6409 1.4001
H 0.7876 -1.0416 -1.9580
H 2.6219 -3.2441 0.8159
C 1.3400 -3.5760 2.7947
C -1.4265 3.9779 -0.1941
H -0.8091 -2.9355 -1.7246
C 0.0437 -1.0395 -1.1493
O 0.8812 -2.7695 1.8424
H -1.0318 -2.5341 -0.0299
H -0.7267 5.8486 -0.9270
H 2.4951 -0.8197 1.2717
H -0.8237 0.6222 -2.1955
H 0.6498 -4.3436 -0.2398
H 1.3007 1.3221 -1.0675
H 0.5485 2.9394 0.8460
C -2.1609 0.1683 -0.5599
F 2.5434 -3.2023 3.2567
C 1.9949 -1.2278 0.3922
H 1.5820 -3.3685 -1.3697
C -1.0951 2.5181 -0.4741
C 1.6985 -2.6952 0.6351
C 0.7274 -0.4265 0.0827

### C=CC/C=C/c1cccc([C@@H]2CO2)c1, C13H14O

Rotational constants (GHz): 1.006, 0.342, 0.264

28
C=CC/C=C/c1cccc([C@@H]2CO2)c1
C -1.7994 2.1704 1.8716
H 1.5680 -1.3379 -4.5087
H 1.4542 -0.1512 -3.1038
C 1.3818 -1.6287 1.6291
H -2.8580 1.9456 2.0210
C -0.1096 0.3407 1.5922
C 2.0165 -2.6999 1.0132
H -0.1652 -0.3050 -1.0828
H 0.2557 0.5597 2.5912
H 1.4988 -1.4716 2.6934
C 1.8632 -2.9080 -0.3513
C -1.1402 1.0511 1.1218
H 1.1602 -3.2351 -2.9214
H -0.6743 3.8376 0.9654
C 0.5732 -0.7563 0.8947
C 1.2104 -1.1256 -3.5093
H -1.3380 2.2602 2.8575
H -2.5797 5.0876 0.1191
C 0.9704 -2.2265 -2.5705
H -3.7332 3.8160 0.8034
C 0.4429 -0.9664 -0.4808
C 1.0832 -2.0307 -1.1035
O -0.1153 -1.5757 -3.2317
C -2.7178 4.1615 0.6580
H -1.5439 0.8357 0.1383
H 2.6267 -3.3741 1.5975
H 2.3513 -3.7445 -0.8345
C -1.6817 3.4712 1.1309

### N#C[C@@H]1CCC[C@H](c2ccccc2)C1, C13H15N

Rotational constants (GHz): 1.438, 0.360, 0.326

29
N#C[C@@H]1CCC[C@H](c2ccccc2)C1
C -1.1367 -0.1357 1.1309
C 1.8121 1.8038 0.4950
C -0.1672 -2.5603 -0.2131
C 0.2318 -0.1588 0.4449
H 3.1128 3.5091 0.4859
H -0.4821 -0.8479 -1.4737
N -0.1943 -4.2562 -2.2117
H 2.3988 1.2699 1.2319
C -0.0823 1.9147 -0.9692
H -0.9802 1.4767 -1.3857
H 1.2131 -1.1996 -1.1791
C 0.6605 1.2106 -0.0188
H -2.2915 -2.2579 -0.2636
H -0.2707 3.7066 -2.1284
C 1.4683 3.7578 -0.8703
C -1.5354 -1.5241 1.6173
H -1.1158 0.5709 1.9617
H -2.5218 -1.4933 2.0805
C 0.3168 3.1765 -1.3918
H 1.7790 4.7390 -1.1997
C 0.2304 -1.1650 -0.7081
C 2.2158 3.0674 0.0751
H -1.7865 -3.5300 0.8373
H 0.9666 -0.5001 1.1825
C -1.5356 -2.5330 0.4761
H -0.8333 -1.8520 2.3894
H 0.5816 -2.9036 0.5064
C -0.1695 -3.5156 -1.3234
H -1.8850 0.2300 0.4217

### FC(F)[C@@H]1C[C@@H]1S, C4H6F2S

Rotational constants (GHz): 3.556, 1.441, 1.173

13
FC(F)[C@@H]1C[C@@H]1S
H -0.1566 -1.1307 1.3356
C 0.7646 -0.9762 -0.6826
C 0.0878 -0.4387 0.5418
C 0.4578 0.9139 1.0365
C -0.6881 -0.5952 -0.7392
F 1.5202 0.8234 1.8825
H -2.0795 1.2962 -0.9676
H 0.7079 1.6171 0.2458
H 1.0183 -2.0236 -0.7103
H 1.4593 -0.3188 -1.1858
S -1.1210 0.7993 -1.7594
F -0.5710 1.4399 1.7591
H -1.3997 -1.4065 -0.7563

### FC(F)[C@@H]1C[C@H]1S, C4H6F2S

Rotational constants (GHz): 4.269, 1.215, 1.071

13
FC(F)[C@@H]1C[C@H]1S
H -1.1490 0.3369 -0.9904
H 0.6252 -1.0572 1.1139
C -0.2330 0.2788 -0.4204
S -1.8037 -1.2797 1.3552
C 0.9969 0.2433 -1.2629
C -0.2049 0.9729 0.9089
F 0.9855 -0.8605 -2.0593
H 1.1068 1.1131 -1.9092
H -1.0966 1.5043 1.2037
C -0.2753 -0.5274 0.8446
H 0.7311 1.3992 1.2346
H -1.7959 -2.2835 0.4703
F 2.1130 0.1597 -0.4889